Calculated reaction enthalpies from bond strengths (gas phase, 298.15 K, bond dissociation enthalpies in kcal/mol, ±0.6 kcal/mol)

CC(=O)ONCc1cccs1 + CCl → Cc1cccs1 + CC(=O)ONCCl: ΔH -2.8 kcal/mol
  broken: C-C in CC(=O)ONCc1cccs1 104.3, C-Cl in CCl 83.6
  formed: C-C in Cc1cccs1 108.3, C-Cl in CC(=O)ONCCl 82.4

CC(=O)ONCc1ccncc1 + O → CC(=O)O + ONCc1ccncc1: ΔH 3.0 kcal/mol
  broken: C-O in CC(=O)ONCc1ccncc1 69.9, O-H in O 118.6
  formed: C-O in CC(=O)O 109.3, O-H in ONCc1ccncc1 76.2